Calculated effects of one substituent (gas phase, 298.15 K, machine-learned potential, ±2 kJ/mol)

Addition of methanol to the carbonyl group with CO:

| substituent | molecule | product | reaction enthalpy (kJ/mol) |
| --- | --- | --- | --- |
| 4-chlorophenyl | O=C(O)CCC(=O)c1ccc(Cl)cc1 | COC(O)(CCC(=O)O)c1ccc(Cl)cc1 | -38 |
| H | O=CCCC(=O)O | COC(O)CCC(=O)O | -55 |
| carboxy | O=C(O)CCC(=O)C(=O)O | COC(O)(CCC(=O)O)C(=O)O | -44 |
| 2-hydroxyethyl | O=C(O)CCC(=O)CCO | COC(O)(CCO)CCC(=O)O | -34 |
| methyl | CC(=O)CCC(=O)O | COC(C)(O)CCC(=O)O | -29 |
| benzyl | O=C(O)CCC(=O)Cc1ccccc1 | COC(O)(CCC(=O)O)Cc1ccccc1 | -38 |

Bond dissociation enthalpy:

| substituent | molecule | product | bond dissociation enthalpy (kJ/mol) |
| --- | --- | --- | --- |
| cyclopropyl | O=Cc1cncc(C2CC2)c1 | O=Cc1[c]ncc(C2CC2)c1 + [H] | 450 |
| acetamido | CC(=O)Nc1cncc(C=O)c1 | CC(=O)Nc1cn[c]c(C=O)c1 + [H] | 452 |
| tert-butyl | CC(C)(C)c1cncc(C=O)c1 | CC(C)(C)c1cn[c]c(C=O)c1 + [H] | 450 |
| methylsulfonyl | CS(=O)(=O)c1cncc(C=O)c1 | CS(=O)(=O)c1cn[c]c(C=O)c1 + [H] | 451 |
| phenyl | O=Cc1cncc(-c2ccccc2)c1 | O=Cc1[c]ncc(-c2ccccc2)c1 + [H] | 457 |
| ethynyl | C#Cc1cncc(C=O)c1 | C#Cc1cn[c]c(C=O)c1 + [H] | 458 |
| acetoxy | CC(=O)Oc1cncc(C=O)c1 | CC(=O)Oc1cn[c]c(C=O)c1 + [H] | 453 |
| fluoro | O=Cc1cncc(F)c1 | O=Cc1[c]ncc(F)c1 + [H] | 461 |

| substituent | molecule | product | bond dissociation enthalpy (kJ/mol) |
| --- | --- | --- | --- |
| ethyl | CCCNc1cccc(C#N)c1 | CCCNc1c[c]cc(C#N)c1 + [H] | 473 |
| bromo | N#Cc1cccc(NCBr)c1 | N#Cc1c[c]cc(NCBr)c1 + [H] | 475 |
| aminomethyl | N#Cc1cccc(NCCN)c1 | N#Cc1c[c]cc(NCCN)c1 + [H] | 473 |
| carboxy | N#Cc1cccc(NCC(=O)O)c1 | N#Cc1c[c]cc(NCC(=O)O)c1 + [H] | 472 |
| cyano | N#CCNc1cccc(C#N)c1 | N#CCNc1c[c]cc(C#N)c1 + [H] | 475 |
| vinyl | C=CCNc1cccc(C#N)c1 | C=CCNc1c[c]cc(C#N)c1 + [H] | 473 |
| hydroxymethyl | N#Cc1cccc(NCCO)c1 | N#Cc1c[c]cc(NCCO)c1 + [H] | 473 |
| formyl | N#Cc1cccc(NCC=O)c1 | N#Cc1c[c]cc(NCC=O)c1 + [H] | 474 |